Conformers, computed (gas phase, atoms numbered as in the SMILES, hydrogens last, machine-learned potential, ±0.1 kcal/mol):

O=C(CCO)OC(=O)C[C@@H]1CO1

conformer,shape,ΔE (kcal/mol)
1,O1-C2-C3-C4 -6°; C2-C3-C4-O5 64°; C3-C4-O5-H17 -67°; O1-C2-O6-C7 -1°; C2-O6-C7-O8 -103°; hydrogen bond O5-H···O1 2.21 Å,0.00
2,O1-C2-C3-C4 6°; C2-C3-C4-O5 -64°; C3-C4-O5-H17 68°; O1-C2-O6-C7 11°; C2-O6-C7-O8 -138°; hydrogen bond O5-H···O1 2.21 Å,0.14
3,O1-C2-C3-C4 1°; C2-C3-C4-O5 -63°; C3-C4-O5-H17 70°; O1-C2-O6-C7 -36°; C2-O6-C7-O8 -18°; hydrogen bond O5-H···O1 2.25 Å,0.53
4,O1-C2-C3-C4 125°; C2-C3-C4-O5 73°; C3-C4-O5-H17 62°; O1-C2-O6-C7 139°; C2-O6-C7-O8 -15°,1.71
5,O1-C2-C3-C4 -1°; C2-C3-C4-O5 -180°; C3-C4-O5-H17 -179°; O1-C2-O6-C7 -11°; C2-O6-C7-O8 147°,2.42

O=C(CCO)OC(=O)CCO

conformer,shape,ΔE (kcal/mol)
1,O1-C2-C3-C4 0°; C2-C3-C4-O5 63°; C3-C4-O5-H16 -70°; O1-C2-O6-C7 29°; C2-O6-C7-O8 29°; hydrogen bond O5-H···O1 2.26 Å; hydrogen bond O11-H···O8 2.25 Å,0.00
2,O1-C2-C3-C4 -10°; C2-C3-C4-O5 -61°; C3-C4-O5-H16 74°; O1-C2-O6-C7 -151°; C2-O6-C7-O8 10°; hydrogen bond O5-H···O1 2.29 Å; hydrogen bond O11-H···O8 2.22 Å,0.57
3,O1-C2-C3-C4 51°; C2-C3-C4-O5 81°; C3-C4-O5-H16 -48°; O1-C2-O6-C7 -108°; C2-O6-C7-O8 4°; hydrogen bond O5-H···O8 2.04 Å; hydrogen bond O11-H···O8 2.26 Å,1.28
4,O1-C2-C3-C4 121°; C2-C3-C4-O5 -52°; C3-C4-O5-H16 -66°; O1-C2-O6-C7 -8°; C2-O6-C7-O8 115°; hydrogen bond O11-H···O8 2.22 Å,1.95
5,O1-C2-C3-C4 23°; C2-C3-C4-O5 66°; C3-C4-O5-H16 -169°; O1-C2-O6-C7 -33°; C2-O6-C7-O8 152°; hydrogen bond O11-H···O5 2.06 Å,2.46